**Bond dissociation enthalpies of C1=NC1C1CO1 (computed, isolated molecules, 298.15 K, ±0.4 kcal/mol)**

bond,radicals formed,bond dissociation enthalpy (kcal/mol)
C-H,[C]1=NC1C1CO1 + [H] (hydrogen atom),99.6
C-C,[CH]1C=N1 + [CH]1CO1,100.7
C-H,C1=NC1[C]1CO1 + [H] (hydrogen atom),101.4
C-H,C1=N[C]1C1CO1 + [H] (hydrogen atom),103.0
C-H,[CH]1OC1C1C=N1 + [H] (hydrogen atom),104.5